Calculated electron affinities of radicals (isolated molecules, 298.15 K, ±2 kJ/mol)

radical,anion,electron affinity (kJ/mol)
CC(C)(C)C1=CC=C([N+](=O)[O-])[N]1,CC(C)(C)c1ccc([N+](=O)[O-])[n-]1,312.0
CC(C)C1=CC=C(C#N)[N]1,CC(C)c1ccc(C#N)[n-]1,287.7
CC(C)C1=CC=C(C(C)C)[N]1,CC(C)c1ccc(C(C)C)[n-]1,197.5
CC(C)C1=CC=C(C(F)(F)F)[N]1,CC(C)c1ccc(C(F)(F)F)[n-]1,269.4
CC(C)c1ccc([O])[nH]1,CC(C)c1ccc([O-])[nH]1,129.3
CC(C)C1=CC=C(O)[N]1,CC(C)c1ccc(O)[n-]1,169.9
CC(C)C1=CC=C([N+](=O)[O-])[N]1,CC(C)c1ccc([N+](=O)[O-])[n-]1,309.9